Calculated positions (Å) and forces (kJ/mol/Å, ±0.9), distorted molecules. Atoms in the order of the SMILES, hydrogens last

**N#CC[C@@H]1C(=O)NC(=O)[C@H]1CCl**

Energy above the relaxed shape: 76.0 kJ/mol

atom x y z Fx Fy Fz
N1 1.439 0.074 3.240 -162.4 -155.2 -175.7
C2 0.801 -0.576 2.483 159.3 121.6 118.2
C3 0.090 -1.335 1.434 -111.1 -118.9 101.3
C4 -0.477 -0.448 0.401 -43.9 321.1 -183.9
C5 -1.287 -1.136 -0.698 78.7 21.7 47.4
O6 -2.100 -1.966 -0.495 -176.0 -181.0 63.5
N7 -0.958 -0.698 -1.941 315.6 280.2 77.0
C8 0.133 0.260 -1.893 -23.2 30.4 -38.6
O9 0.659 0.843 -2.833 -112.7 -127.9 150.8
C10 0.517 0.430 -0.374 -13.0 -17.1 -164.5
C11 0.646 1.934 -0.023 161.3 -170.6 -142.0
Cl12 -0.864 2.730 -0.214 -100.4 73.2 -18.6
H13 -0.848 -1.794 1.896 153.6 -10.4 -36.9
H14 0.750 -2.080 0.931 -44.0 28.5 80.8
H15 -1.150 0.333 0.808 -14.7 -76.6 28.8
H16 -1.309 -1.032 -2.792 -70.5 -55.4 -98.1
H17 1.494 -0.022 -0.330 66.8 -0.9 16.8
H18 0.936 1.963 1.001 43.4 48.6 64.9
H19 1.435 2.330 -0.740 -106.7 -11.2 108.7

**Cc1ccc(/C=C/[C@@H](O)[S@@](C)=O)cc1**

Energy above the relaxed shape: 53.5 kJ/mol

atom x y z Fx Fy Fz
C1 -3.427 -2.295 -3.318 225.2 -132.8 18.9
C2 -2.340 -1.620 -2.458 -16.5 86.4 -373.8
C3 -1.402 -0.762 -3.108 0.4 -91.2 241.1
C4 -0.408 -0.147 -2.344 -70.7 11.7 14.9
C5 -0.366 -0.271 -0.963 -119.3 -201.4 142.3
C6 0.666 0.419 -0.178 -26.2 -127.8 35.6
C7 1.039 0.070 1.063 33.7 18.2 81.8
C8 2.151 0.829 1.812 -194.0 86.5 -150.2
O9 2.765 1.823 1.050 2.1 -20.8 10.3
S10 1.344 1.745 3.216 -7.9 -0.6 20.9
C11 2.856 1.999 4.164 -86.0 -49.0 36.5
O12 1.007 3.066 2.592 20.6 -33.7 3.5
C13 -1.316 -1.211 -0.341 150.7 256.7 -97.1
C14 -2.291 -1.781 -1.123 59.3 -21.8 148.7
H15 -3.997 -2.985 -2.701 -9.9 -6.0 -11.6
H16 -4.064 -1.599 -3.768 -98.7 110.2 -51.4
H17 -2.938 -2.872 -4.168 -57.0 54.9 107.4
H18 -1.387 -0.619 -4.141 -24.1 6.3 -143.2
H19 0.307 0.510 -2.788 30.7 27.4 -44.3
H20 1.263 1.124 -0.700 29.5 75.7 -27.0
H21 0.554 -0.754 1.636 35.5 72.7 -52.8
H22 2.869 0.175 2.192 114.7 -102.0 71.6
H23 2.200 2.612 1.167 1.8 4.6 -4.1
H24 3.585 2.418 3.517 71.4 31.6 -53.7
H25 3.165 1.042 4.594 -1.5 19.6 -8.6
H26 2.580 2.697 4.941 6.6 11.6 22.9
H27 -1.357 -1.281 0.731 7.4 -18.0 16.6
H28 -3.011 -2.386 -0.649 -77.8 -68.8 45.0

**C#CC[C@@H](CC=C)OC(C)=O**

Energy above the relaxed shape: 56.4 kJ/mol

atom x y z Fx Fy Fz
C1 1.399 2.547 -0.656 76.4 639.7 83.2
C2 1.180 1.414 -0.784 -26.1 -595.3 -91.9
C3 1.061 -0.072 -0.953 -17.2 117.7 91.6
C4 -0.015 -0.589 -0.018 -159.8 -211.5 -87.5
C5 0.154 -0.335 1.456 202.8 17.6 -69.3
C6 1.419 -1.003 1.964 -340.5 -237.3 -127.1
C7 2.441 -0.395 2.430 319.7 29.8 138.2
O8 -1.321 -0.002 -0.366 133.6 43.5 119.5
C9 -1.911 -0.459 -1.445 -158.9 86.1 21.7
C10 -3.205 0.242 -1.688 -108.4 -62.6 30.7
O11 -1.522 -1.341 -2.126 121.3 -178.4 -129.1
H12 1.507 3.636 -0.510 -7.8 -146.0 -22.8
H13 0.813 -0.327 -1.975 -1.0 -4.4 -9.9
H14 1.977 -0.590 -0.652 6.9 33.1 -22.3
H15 -0.134 -1.708 -0.224 25.3 132.6 32.3
H16 -0.685 -0.674 1.988 -115.4 -50.7 56.7
H17 0.247 0.725 1.579 -2.7 70.4 27.3
H18 1.385 -2.114 1.934 15.4 76.4 -1.1
H19 3.311 -0.967 2.786 -42.3 40.1 -16.4
H20 2.490 0.658 2.499 6.7 91.5 2.5
H21 -3.686 -0.187 -2.589 24.0 26.0 72.1
H22 -3.012 1.283 -1.840 -0.5 67.7 -3.6
H23 -3.850 0.132 -0.774 48.3 14.0 -95.1

**C[C@H]1C=C[C@@H](C(N)=O)C=C1**

Energy above the relaxed shape: 54.3 kJ/mol

atom x y z Fx Fy Fz
C1 -2.226 0.063 1.243 166.2 57.4 79.4
C2 -1.320 0.925 0.315 -178.7 178.6 34.8
C3 0.020 1.229 0.921 -393.0 124.1 178.8
C4 1.116 0.932 0.351 455.5 -87.4 -70.3
C5 1.248 0.190 -0.948 40.5 197.2 -73.5
C6 1.933 -1.128 -0.839 137.4 -104.6 -238.5
N7 1.856 -1.777 0.317 -127.2 235.1 70.3
O8 2.515 -1.620 -1.822 -62.9 60.5 105.7
C9 -0.081 -0.001 -1.624 117.6 -10.8 21.0
C10 -1.202 0.334 -1.038 -200.0 -10.1 -8.7
H11 -3.196 -0.091 0.831 -65.4 -6.3 -26.9
H12 -2.289 0.540 2.247 -17.8 -20.5 -67.6
H13 -1.724 -0.889 1.400 -15.8 -23.0 -5.2
H14 -1.931 1.938 0.204 125.6 -160.8 15.2
H15 -0.006 1.796 1.859 10.5 -29.4 -25.8
H16 2.076 1.190 0.877 -88.5 -23.9 -70.1
H17 1.898 0.844 -1.628 -64.8 -103.6 71.6
H18 1.321 -1.385 1.062 -7.1 -0.2 27.9
H19 2.222 -2.650 0.391 108.2 -260.6 16.7
H20 -0.060 -0.445 -2.589 -0.1 -28.5 -62.1
H21 -2.160 0.139 -1.558 59.5 16.7 27.2

**C=Cc1ncccc1-c1ccccc1**

Energy above the relaxed shape: 511.2 kJ/mol

atom x y z Fx Fy Fz
C1 2.374 1.080 -2.300 249.6 256.8 -370.2
C2 1.501 0.844 -1.383 -146.8 148.5 84.4
C3 1.457 -0.329 -0.670 -237.1 -412.1 268.7
N4 2.409 -1.258 -0.869 66.2 239.0 -135.7
C5 2.499 -2.318 -0.186 17.4 -332.4 122.6
C6 1.644 -2.789 0.805 -549.3 249.2 20.6
C7 0.363 -2.014 0.985 740.7 341.1 -557.9
C8 0.324 -0.652 0.163 78.8 -376.5 326.5
C9 -0.893 0.182 0.481 736.1 -427.9 674.7
C10 -1.176 0.520 1.847 -111.0 106.1 -481.1
C11 -2.193 1.420 1.880 152.2 -191.4 1123.8
C12 -3.036 1.724 0.980 -251.4 255.2 -789.7
C13 -2.690 1.553 -0.362 327.8 -401.0 100.4
C14 -1.458 0.589 -0.521 -921.3 634.8 -968.5
H15 2.369 2.165 -2.780 23.9 -252.7 75.2
H16 3.099 0.285 -2.649 -86.6 124.3 51.5
H17 0.747 1.519 -1.047 -8.8 89.3 -25.1
H18 3.227 -3.072 -0.455 61.9 34.2 -29.4
H19 1.558 -3.801 1.121 83.6 -54.4 47.1
H20 -0.374 -2.249 1.598 -316.6 -111.1 247.9
H21 -0.530 0.188 2.548 141.1 -66.8 241.2
H22 -2.606 1.634 3.036 129.7 -8.6 -277.0
H23 -3.805 2.406 1.074 -171.4 93.1 104.9
H24 -3.256 1.754 -1.234 -51.7 53.1 -35.4
H25 -1.309 0.334 -1.622 43.2 10.5 180.4

**CC(=O)CNC(=O)NCO**

Energy above the relaxed shape: 769.5 kJ/mol

atom x y z Fx Fy Fz
C1 -3.249 -1.169 -1.542 -486.8 -112.2 -503.6
C2 -2.418 -0.898 -0.478 195.2 449.4 740.4
O3 -2.802 -0.703 0.822 162.6 -169.5 -669.5
C4 -0.869 -0.422 -0.879 -461.7 283.6 144.2
N5 -0.480 0.130 0.436 704.1 192.5 -632.2
C6 1.058 0.336 0.363 -508.2 -550.7 -209.0
O7 1.719 -0.141 -0.575 -114.9 214.7 91.5
N8 1.566 0.480 1.576 -1448.9 122.2 132.4
C9 2.745 0.613 1.513 1063.4 1080.9 827.6
O10 3.400 1.655 0.897 36.4 323.0 5.4
H11 -4.253 -1.717 -1.317 163.8 123.0 -3.9
H12 -3.520 -0.305 -2.431 90.4 -170.4 294.4
H13 -2.719 -1.860 -2.193 18.9 -31.7 -18.4
H14 -0.440 -1.223 -1.408 141.8 -124.2 32.8
H15 -0.860 0.475 -1.709 -47.1 -198.2 198.2
H16 -0.864 -0.083 1.272 -159.6 -126.9 261.4
H17 0.984 1.139 2.148 93.5 -97.3 -51.8
H18 3.345 -0.016 1.389 709.7 -1088.4 -240.6
H19 3.169 0.895 2.691 -118.6 -80.4 -231.1
H20 3.288 1.689 -0.025 -33.8 -39.4 -168.3